Computed electron affinities of radicals (isolated molecules, 298.15 K, from a machine-learned potential, ±1.8 kJ/mol)

| radical | anion | electron affinity (kJ/mol) |
| --- | --- | --- |
| CC(F)CCC[NH] | CC(F)CCC[NH-] | 88.0 |
| CC(F)C[CH]C=O | CC(F)C[CH-]C=O | 198.5 |